Conformers, computed (isolated molecules, atoms numbered as in the SMILES, hydrogens last, from a machine-learned potential, ±0.004 eV):

**CC(=O)NC/C=C\C(=O)CC(=O)O**

{"conformer": "1", "shape": "C1-C2-N4-C5 175°; C2-N4-C5-C6 -74°; N4-C5-C6-C7 106°; C6-C7-C8-O9 47°; C7-C8-C10-C11 14°; hydrogen bond O13-H···O3 1.75 Å", "relative_energy_ev": 0.000}
{"conformer": "2", "shape": "C1-C2-N4-C5 179°; C2-N4-C5-C6 -75°; N4-C5-C6-C7 105°; C6-C7-C8-O9 49°; C7-C8-C10-C11 164°; hydrogen bond O13-H···O3 1.82 Å", "relative_energy_ev": 0.024}
{"conformer": "3", "shape": "C1-C2-N4-C5 -174°; C2-N4-C5-C6 77°; N4-C5-C6-C7 76°; C6-C7-C8-O9 -19°; C7-C8-C10-C11 70°; hydrogen bond N4-H···O9 2.29 Å", "relative_energy_ev": 0.032}
{"conformer": "4", "shape": "C1-C2-N4-C5 -171°; C2-N4-C5-C6 75°; N4-C5-C6-C7 74°; C6-C7-C8-O9 -15°; C7-C8-C10-C11 71°; hydrogen bond N4-H···O9 2.27 Å", "relative_energy_ev": 0.033}
{"conformer": "5", "shape": "C1-C2-N4-C5 -174°; C2-N4-C5-C6 73°; N4-C5-C6-C7 74°; C6-C7-C8-O9 -12°; C7-C8-C10-C11 -66°; hydrogen bond N4-H···O9 2.27 Å", "relative_energy_ev": 0.041}

**NC(=O)CNS(=O)(=O)CCl**

{"conformer": "1", "shape": "H11-N1-C2-O3 -7°; N1-C2-C4-N5 -173°; C2-C4-N5-S6 98°; C4-N5-S6-O7 48°; N5-S6-C9-Cl10 74°", "relative_energy_ev": 0.000}
{"conformer": "2", "shape": "H11-N1-C2-O3 -172°; N1-C2-C4-N5 -74°; C2-C4-N5-S6 92°; C4-N5-S6-O7 -147°; N5-S6-C9-Cl10 -58°; hydrogen bond N1-H···O8 2.11 Å", "relative_energy_ev": 0.029}
{"conformer": "3", "shape": "H11-N1-C2-O3 -173°; N1-C2-C4-N5 18°; C2-C4-N5-S6 -143°; C4-N5-S6-O7 48°; N5-S6-C9-Cl10 -55°", "relative_energy_ev": 0.031}
{"conformer": "4", "shape": "H11-N1-C2-O3 -2°; N1-C2-C4-N5 45°; C2-C4-N5-S6 -103°; C4-N5-S6-O7 40°; N5-S6-C9-Cl10 -57°; hydrogen bond N1-H···O7 2.14 Å", "relative_energy_ev": 0.044}

**Cc1ccsc1N(C)C(=O)[C@@H]1[C@@H](C)C[C@@](F)(C(N)=O)CC[C@@H]1F**

{"conformer": "1", "shape": "S5-C6-N7-C8 90°; C6-N7-C9-O10 178°; N7-C9-C11-C12 -129°; C14-C15-C17-N18 -116°; C15-C17-N18-H39 180°", "relative_energy_ev": 0.000}
{"conformer": "2", "shape": "S5-C6-N7-C8 68°; C6-N7-C9-O10 0°; N7-C9-C11-C12 -136°; C14-C15-C17-N18 -115°; C15-C17-N18-H39 -1°", "relative_energy_ev": 0.128}
{"conformer": "3", "shape": "S5-C6-N7-C8 -92°; C6-N7-C9-O10 174°; N7-C9-C11-C12 -102°; C14-C15-C17-N18 -97°; C15-C17-N18-H39 -10°", "relative_energy_ev": 0.130}
{"conformer": "4", "shape": "S5-C6-N7-C8 68°; C6-N7-C9-O10 3°; N7-C9-C11-C12 -133°; C14-C15-C17-N18 -126°; C15-C17-N18-H39 -179°", "relative_energy_ev": 0.155}
{"conformer": "5", "shape": "S5-C6-N7-C8 54°; C6-N7-C9-O10 -3°; N7-C9-C11-C12 -150°; C14-C15-C17-N18 -124°; C15-C17-N18-H39 -179°", "relative_energy_ev": 0.244}

**Cc1ccsc1N(C)C(=O)[C@@H]1[C@H](C)C[C@@](F)(C(N)=O)CC[C@H]1F**

{"conformer": "1", "shape": "S5-C6-N7-C8 93°; C6-N7-C9-O10 166°; N7-C9-C11-C12 -112°; C14-C15-C17-N18 -116°; C15-C17-N18-H39 0°", "relative_energy_ev": 0.000}
{"conformer": "2", "shape": "S5-C6-N7-C8 -85°; C6-N7-C9-O10 173°; N7-C9-C11-C12 -92°; C14-C15-C17-N18 -122°; C15-C17-N18-H39 5°", "relative_energy_ev": 0.003}
{"conformer": "3", "shape": "S5-C6-N7-C8 -55°; C6-N7-C9-O10 3°; N7-C9-C11-C12 -101°; C14-C15-C17-N18 -116°; C15-C17-N18-H39 -1°", "relative_energy_ev": 0.164}
{"conformer": "4", "shape": "S5-C6-N7-C8 90°; C6-N7-C9-O10 167°; N7-C9-C11-C12 -78°; C14-C15-C17-N18 -120°; C15-C17-N18-H39 1°", "relative_energy_ev": 0.183}
{"conformer": "5", "shape": "S5-C6-N7-C8 -60°; C6-N7-C9-O10 -2°; N7-C9-C11-C12 -117°; C14-C15-C17-N18 -120°; C15-C17-N18-H39 -180°", "relative_energy_ev": 0.201}

**O=CCC(=O)Nc1cccc(O)c1**

{"conformer": "1", "shape": "O1-C2-C3-C4 0°; C2-C3-C4-O5 -180°; C3-C4-N6-C7 180°; C4-N6-C7-C8 -180°; C10-C11-O12-H21 180°; hydrogen bond N6-H···O1 1.90 Å", "relative_energy_ev": 0.000}
{"conformer": "2", "shape": "O1-C2-C3-C4 -2°; C2-C3-C4-O5 -177°; C3-C4-N6-C7 180°; C4-N6-C7-C8 179°; C10-C11-O12-H21 0°; hydrogen bond N6-H···O1 1.90 Å", "relative_energy_ev": 0.040}
{"conformer": "3", "shape": "O1-C2-C3-C4 10°; C2-C3-C4-O5 170°; C3-C4-N6-C7 -179°; C4-N6-C7-C8 -3°; C10-C11-O12-H21 0°; hydrogen bond N6-H···O1 1.90 Å", "relative_energy_ev": 0.041}
{"conformer": "4", "shape": "O1-C2-C3-C4 0°; C2-C3-C4-O5 179°; C3-C4-N6-C7 -180°; C4-N6-C7-C8 1°; C10-C11-O12-H21 180°; hydrogen bond N6-H···O1 1.89 Å", "relative_energy_ev": 0.052}
{"conformer": "5", "shape": "O1-C2-C3-C4 134°; C2-C3-C4-O5 62°; C3-C4-N6-C7 179°; C4-N6-C7-C8 -178°; C10-C11-O12-H21 -180°", "relative_energy_ev": 0.083}

**NCCNC(=O)OC[N+](=O)[O-]**

{"conformer": "1", "shape": "H12-N1-C2-C3 -169°; N1-C2-C3-N4 56°; C2-C3-N4-C5 163°; C3-N4-C5-O6 -9°; N4-C5-O7-C8 -172°", "relative_energy_ev": 0.000}
{"conformer": "2", "shape": "H12-N1-C2-C3 157°; N1-C2-C3-N4 52°; C2-C3-N4-C5 71°; C3-N4-C5-O6 14°; N4-C5-O7-C8 165°", "relative_energy_ev": 0.007}
{"conformer": "3", "shape": "H12-N1-C2-C3 171°; N1-C2-C3-N4 61°; C2-C3-N4-C5 85°; C3-N4-C5-O6 -3°; N4-C5-O7-C8 -172°", "relative_energy_ev": 0.059}
{"conformer": "4", "shape": "H12-N1-C2-C3 -55°; N1-C2-C3-N4 -60°; C2-C3-N4-C5 103°; C3-N4-C5-O6 -3°; N4-C5-O7-C8 -171°", "relative_energy_ev": 0.074}
{"conformer": "5", "shape": "H12-N1-C2-C3 162°; N1-C2-C3-N4 54°; C2-C3-N4-C5 73°; C3-N4-C5-O6 -168°; N4-C5-O7-C8 -170°", "relative_energy_ev": 0.077}